Calculated bond dissociation enthalpies of C#Cc1cc(Cl)cnn1 (gas phase, 298.15 K, from a machine-learned potential, ±2 kJ/mol):

{"bond": "C-C", "radicals_formed": "[C]#C + Clc1c[c]nnc1", "bond_dissociation_enthalpy_kj_per_mol": 560}
{"bond": "C-Cl", "radicals_formed": "C#Cc1c[c]cnn1 + chlorine atom, [Cl]", "bond_dissociation_enthalpy_kj_per_mol": 394}
{"bond": "C-H", "radicals_formed": "[C]#Cc1cc(Cl)cnn1 + hydrogen atom, [H]", "bond_dissociation_enthalpy_kj_per_mol": 561}
{"bond": "C-H", "radicals_formed": "C#Cc1[c]c(Cl)cnn1 + hydrogen atom, [H]", "bond_dissociation_enthalpy_kj_per_mol": 477}
{"bond": "C-H", "radicals_formed": "C#Cc1cc(Cl)[c]nn1 + hydrogen atom, [H]", "bond_dissociation_enthalpy_kj_per_mol": 462}